**Calculated acidities (isolated molecules, 298.15 K, ±0.6 kcal/mol)**

C=CCC(=O)Nc1cccc(C(F)(F)F)c1:

| ion formed | atom | deprotonation enthalpy (kcal/mol) |
| --- | --- | --- |
| C=CCC(=O)[N-]c1cccc(C(F)(F)F)c1 | N | 339.5 |
| C=C[CH-]C(=O)Nc1cccc(C(F)(F)F)c1 | C | 347.7 |

C=CCC(=O)Nc1cccc(C(N)=O)c1:

| ion formed | atom | deprotonation enthalpy (kcal/mol) |
| --- | --- | --- |
| C=CCC(=O)[N-]c1cccc(C(N)=O)c1 | N | 340.2 |
| C=C[CH-]C(=O)Nc1cccc(C(N)=O)c1 | C | 347.0 |
| C=CCC(=O)Nc1cccc(C([NH-])=O)c1 | N | 351.4 |